**Bonds broken and formed, computed (isolated molecules, 298.15 K, bond dissociation enthalpies in kcal/mol, ±0.5 kcal/mol)**

CCN=CCOC + chloromethane, CCl → methane, C + COCC=NCCCl; broken H-C in CCN=CCOC 102.2, C-Cl in chloromethane, CCl 83.6; formed H-C in methane, C 104.7, C-Cl in COCC=NCCCl 86.1; ΔH 185.8 - 190.8 = -5.0 kcal/mol

C=CC=CC(=O)CC(F)F + bromine, BrBr → C=CBr + O=C(C=CBr)CC(F)F; broken C-C in C=CC=CC(=O)CC(F)F 116.5, Br-Br in bromine, BrBr 46.0; formed C-Br in C=CBr 79.8, C-Br in O=C(C=CBr)CC(F)F 78.9; ΔH 162.5 - 158.7 = 3.8 kcal/mol